## Conformers (computed, gas phase, atoms numbered as in the SMILES, hydrogens last, ±0.4 kJ/mol)

### CC(=O)O/C=C/[C@@H]1C[C@H]1B(O)O

| conformer | shape | relative energy (kJ/mol) |
| --- | --- | --- |
| 1 | C1-C2-O4-C5 178°; C2-O4-C5-C6 176°; C5-C6-C7-C8 -150°; C8-C9-B10-O11 30°; C9-B10-O11-H22 179° | 0.00 |
| 2 | C1-C2-O4-C5 180°; C2-O4-C5-C6 177°; C5-C6-C7-C8 95°; C8-C9-B10-O11 32°; C9-B10-O11-H22 179° | 3.12 |
| 3 | C1-C2-O4-C5 -179°; C2-O4-C5-C6 -177°; C5-C6-C7-C8 -24°; C8-C9-B10-O11 -148°; C9-B10-O11-H22 0° | 3.13 |

### CC(=O)O/C=C\[C@@H]1C[C@@H]1B(O)O

| conformer | shape | relative energy (kJ/mol) |
| --- | --- | --- |
| 1 | C1-C2-O4-C5 -179°; C2-O4-C5-C6 179°; C5-C6-C7-C8 -148°; C8-C9-B10-O11 -19°; C9-B10-O11-H22 -179° | 0.00 |
| 2 | C1-C2-O4-C5 -179°; C2-O4-C5-C6 -176°; C5-C6-C7-C8 -41°; C8-C9-B10-O11 -46°; C9-B10-O11-H22 -8° | 13.88 |
| 3 | C1-C2-O4-C5 175°; C2-O4-C5-C6 169°; C5-C6-C7-C8 147°; C8-C9-B10-O11 45°; C9-B10-O11-H22 0° | 17.31 |
| 4 | C1-C2-O4-C5 -178°; C2-O4-C5-C6 -179°; C5-C6-C7-C8 -30°; C8-C9-B10-O11 -12°; C9-B10-O11-H22 -176° | 22.39 |
| 5 | C1-C2-O4-C5 -176°; C2-O4-C5-C6 70°; C5-C6-C7-C8 144°; C8-C9-B10-O11 -133°; C9-B10-O11-H22 10° | 26.64 |

### CC(=O)O/C=C\[C@@H]1C[C@H]1B(O)O

| conformer | shape | relative energy (kJ/mol) |
| --- | --- | --- |
| 1 | C1-C2-O4-C5 177°; C2-O4-C5-C6 -73°; C5-C6-C7-C8 173°; C8-C9-B10-O11 166°; C9-B10-O11-H22 -7°; hydrogen bond O11-H···O3 2.04 Å | 0.00 |
| 2 | C1-C2-O4-C5 -180°; C2-O4-C5-C6 61°; C5-C6-C7-C8 121°; C8-C9-B10-O11 27°; C9-B10-O11-H22 178° | 12.40 |
| 3 | C1-C2-O4-C5 -179°; C2-O4-C5-C6 -179°; C5-C6-C7-C8 31°; C8-C9-B10-O11 33°; C9-B10-O11-H22 -180° | 14.62 |
| 4 | C1-C2-O4-C5 -3°; C2-O4-C5-C6 -80°; C5-C6-C7-C8 -158°; C8-C9-B10-O11 28°; C9-B10-O11-H22 178° | 22.68 |